# Calculated electron affinities of radicals (gas phase, 298.15 K, from a machine-learned potential, ±0.5 kcal/mol)

radical: anion; electron affinity (kcal/mol)
- CN(CC[O])C(=O)CC(=O)O: CN(CC[O-])C(=O)CC(=O)O; 66.9
- CN(CCO)C(=O)[CH]C(=O)O: CN(CCO)C(=O)[CH-]C(=O)O; 69.2
- CN(CCO)C(=O)CC([O])=O: CN(CCO)C(=O)CC(=O)[O-]; 93.2
- CN(C)[CH]C(=O)OC(=O)CS(C)(=O)=O: CN(C)[CH-]C(=O)OC(=O)CS(C)(=O)=O; 47.8
- CN(C)CC(=O)OC(=O)[CH]S(C)(=O)=O: CN(C)CC(=O)OC(=O)[CH-]S(C)(=O)=O; 80.9
- [CH2]S(=O)(=O)CC(=O)OC(=O)CN(C)C: [CH2-]S(=O)(=O)CC(=O)OC(=O)CN(C)C; 63.3
- N#Cc1ccc(C(=O)[C]2CC2)cc1: N#Cc1ccc(C(=O)[C-]2CC2)cc1; 55.7
- [CH2]C(=O)NC1CN(C(F)(F)F)CCO1: [CH2-]C(=O)NC1CN(C(F)(F)F)CCO1; 43.6
- CC(=O)[N]C1CN(C(F)(F)F)CCO1: CC(=O)[N-]C1CN(C(F)(F)F)CCO1; 75.7
- C=C[C](OC#N)S(C)=O: C=C[C-](OC#N)S(C)=O; 55.8
- [CH2]S(=O)C(C=C)OC#N: C=CC(OC#N)S([CH2-])=O; 58.0
- CCC1=CN=N[N]1: CCc1cnn[n-]1; 75.6